## Computed isomers of C10H13BN6O4S2 (isolated molecules, 298.15 K, machine-learned potential, ±1.4 kJ/mol)

isomer: enthalpy above the lowest of these (kJ/mol)
O=C(Nc1ncc2nonc2n1)N[C@H]1C[C@@H](CB(O)O)SCS1: 0
O=C(Nc1ncc2nonc2n1)N[C@H]1C[C@H](CB(O)O)SCS1: 22